Bond strengths, calculated (gas phase, 298.15 K, some bonds left out, ±0.02 eV):

ClN1CCN(Br)CC1:

bond	radicals formed	bond dissociation enthalpy (eV)
Cl-N	chlorine atom, [Cl] + BrN1CC[N]CC1	2.508
Br-N	ClN1CC[N]CC1 + bromine atom, [Br]	2.058

O=NCCCl:

bond	radicals formed	bond dissociation enthalpy (eV)
C-H	O=NC[CH]Cl + hydrogen atom, [H]	4.127
C-Cl	[CH2]CN=O + chlorine atom, [Cl]	3.552
C-H	O=N[CH]CCl + hydrogen atom, [H]	3.043
C-C	[CH2]N=O + [CH2]Cl	2.496
C-N	[N]=O + [CH2]CCl	1.648

NC(=O)CNCCc1ccccc1:

bond	radicals formed	bond dissociation enthalpy (eV)
N-H	[NH]C(=O)CNCCc1ccccc1 + hydrogen atom, [H]	4.992
C-H	NC(=O)CNCCc1cc[c]cc1 + hydrogen atom, [H]	4.900
C-H	NC(=O)CNCCc1[c]cccc1 + hydrogen atom, [H]	4.887
C-H	NC(=O)CNCCc1c[c]ccc1 + hydrogen atom, [H]	4.884
C-C	[CH2]CNCC(N)=O + phenyl radical, [c]1ccccc1	4.515
C-N	amino radical, [NH2] + O=[C]CNCCc1ccccc1	4.381
N-H	NC(=O)C[N]CCc1ccccc1 + hydrogen atom, [H]	4.139
C-H	NC(=O)CN[CH]Cc1ccccc1 + hydrogen atom, [H]	4.022
C-H	NC(=O)CNC[CH]c1ccccc1 + hydrogen atom, [H]	3.938
C-H	NC(=O)[CH]NCCc1ccccc1 + hydrogen atom, [H]	3.751
C-N	[NH]CC(N)=O + [CH2]Cc1ccccc1	3.664
C-N	[CH2]C(N)=O + [NH]CCc1ccccc1	3.583
C-C	N[C]=O + [CH2]NCCc1ccccc1	3.543
C-C	[CH2]NCC(N)=O + benzyl radical, [CH2]c1ccccc1	3.148